# Calculated electron affinities of radicals (gas phase, 298.15 K, ±0.02 eV)

radical	anion	electron affinity (eV)
COCNS(=O)(=O)[CH]C(N)=O	COCNS(=O)(=O)[CH-]C(N)=O	2.786
COC[N]S(=O)(=O)CC(N)=O	COC[N-]S(=O)(=O)CC(N)=O	3.603
COCNS(=O)(=O)CC([NH])=O	COCNS(=O)(=O)CC([NH-])=O	3.789